Electron affinities of radicals (calculated, gas phase, 298.15 K, ±0.5 kcal/mol)

radical,anion,electron affinity (kcal/mol)
CC(=O)C1CCCC[N]1,CC(=O)C1CCCC[N-]1,29.5
[CH2]C(=O)C1CCCCN1,[CH2-]C(=O)C1CCCCN1,45.8